Relaxed molecules: calculated positions (Å); atoms in the order of the SMILES, hydrogens last

{"atoms": ["O", "C", "O", "C", "C", "C", "C", "O", "O", "H", "H", "H", "H", "H", "H", "H", "H"],
 "positions": [[0.75, 1.236, 1.486], [0.557, 0.072, 1.739], [1.148, -0.54, 2.777], [-0.324, -0.876, 0.966], [-1.35, -0.176, 0.129], [-1.221, 0.113, -1.166], [-0.006, -0.19, -2.0], [1.217, 0.158, -1.372], [1.225, 1.602, -1.276], [1.731, 0.114, 3.186], [0.352, -1.475, 0.355], [-0.795, -1.55, 1.681], [-2.257, 0.127, 0.638], [-2.036, 0.624, -1.662], [0.097, -1.263, -2.179], [-0.072, 0.314, -2.964], [0.982, 1.708, -0.341]]}

Bonds of each atom but hydrogen, with their lengths:
O1: C2 1.207
C2: O1 1.207, O3 1.342, C4 1.507
O3: C2 1.342, H10 0.967
C4: C2 1.507, C5 1.498, H11 1.090, H12 1.090
C5: C4 1.498, C6 1.333, H13 1.083
C6: C5 1.333, C7 1.505, H14 1.082
C7: C6 1.505, O8 1.418, H15 1.093, H16 1.090
O8: C7 1.418, O9 1.447
O9: O8 1.447, H17 0.972

Double bonds: O1=C2, C5=C6

SMILES: O=C(O)C/C=C\COO

{"atoms": ["O", "C", "N", "C", "C", "N", "N", "H", "H", "H", "H", "H", "H", "H"],
 "positions": [[-1.61, -1.474, 0.673], [-1.463, -0.761, -0.535], [-0.229, -0.025, -0.632], [0.111, 0.951, 0.403], [1.622, 0.957, 0.25], [1.914, -0.378, -0.332], [0.868, -0.865, -0.792], [-1.003, -2.218, 0.65], [-1.507, -1.423, -1.397], [-2.285, -0.052, -0.571], [-0.35, 1.911, 0.191], [-0.205, 0.594, 1.387], [1.962, 1.702, -0.471], [2.177, 1.08, 1.174]]}

Bonds of each atom but hydrogen, with their lengths:
O1: C2 1.410, H8 0.960
C2: O1 1.410, N3 1.440, H9 1.088, H10 1.086
N3: C2 1.440, C4 1.463, N7 1.391
C4: N3 1.463, C5 1.519, H11 1.086, H12 1.093
C5: C4 1.519, N6 1.485, H13 1.091, H14 1.085
N6: C5 1.485, N7 1.242
N7: N3 1.391, N6 1.242

Double bond: N6=N7

SMILES: OCN1CCN=N1